Calculated enthalpies of homolysis of O=C(CCl)OCCl (isolated molecules, 298.15 K, ±0.4 kcal/mol)

| bond | radicals formed | enthalpy of homolysis (kcal/mol) |
| --- | --- | --- |
| C-H | O=C(CCl)O[CH]Cl + [H] (hydrogen atom) | 98.4 |
| C-O | O=[C]CCl + [O]CCl | 94.0 |
| C-H | O=C([CH]Cl)OCCl + [H] (hydrogen atom) | 91.0 |
| C-C | O=[C]OCCl + [CH2]Cl | 87.7 |
| C-O | [O]C(=O)CCl + [CH2]Cl | 86.1 |
| C-Cl | [CH2]OC(=O)CCl + [Cl] (chlorine atom) | 82.0 |
| C-Cl | [CH2]C(=O)OCCl + [Cl] (chlorine atom) | 75.3 |